**Calculated geometry (gas phase, Å, at the energy minimum)**

21
C6H11NO2S
H -1.2696 2.0877 2.2675
H -2.1901 -0.1439 -0.7041
H -0.1124 -1.4660 -1.0335
H 1.8189 -0.6699 -2.2023
H 0.6992 0.8395 1.8669
C 0.4282 0.4169 -0.0933
H -3.3060 -1.9942 0.1436
O -2.3580 -2.0768 0.0106
H -1.6330 2.0174 0.5399
H 0.0975 0.9799 -0.9725
O 2.6044 0.0487 0.7783
H 3.4693 -0.4628 -1.5526
C -1.7882 -0.7954 0.0807
C 2.4717 -0.0384 -1.6006
S -2.1824 -0.0256 1.6848
N 0.2018 1.2362 1.0789
H 2.5146 0.9384 -2.0849
C -0.2940 -0.9461 -0.0895
H 0.0883 -1.5644 0.7240
C -1.1788 1.4785 1.3725
C 1.9188 0.1403 -0.2144

Structure: CC(=O)[C@H]1C[C@@H](O)SCN1

46
C16H22N4O4
H -0.9839 -1.1048 -1.9986
H 2.0768 -1.0817 -4.0154
C 2.5027 0.9820 -4.1976
C 0.1720 1.0715 1.5115
H -0.0878 -0.6134 3.5210
N -1.7546 2.3653 5.8717
N -2.0141 -1.1014 2.7234
H -1.6366 -1.9202 -4.3190
C 0.6989 0.0067 -2.7257
C -2.5251 0.3483 6.6651
H -0.5789 -3.1220 -5.1075
O 1.6061 1.0633 -5.3013
H 0.0534 0.4880 -3.4592
H 0.2971 -2.2301 -0.2272
C 0.0721 -1.3067 -2.2103
O 0.7375 -3.4610 -2.9841
H 2.8290 -0.3868 -2.5928
C -0.9193 1.1406 2.5468
C -1.0833 -0.1789 3.3424
C -0.7105 2.2636 3.5807
H -1.8655 1.2862 2.0199
N -2.3478 1.6491 6.8446
H -0.1313 -1.3992 -5.0569
H 1.5764 1.5939 -1.4722
H 1.7819 -2.0269 -1.1338
C 2.0755 -0.2058 -3.3631
H -0.1469 1.3491 -1.2495
H 1.9968 -0.0598 0.1718
C -1.3835 1.7024 4.7960
H -1.1327 3.2150 3.2681
H 3.5282 0.8422 -4.5471
H 1.8502 1.8164 -5.8405
O 1.0640 1.8708 1.3824
C -1.5963 0.3255 4.6585
C 0.7966 0.8354 -1.4380
O 0.0255 -0.0171 0.7385
H -2.2539 -1.8329 3.3813
C 0.1240 -2.4398 -3.2098
C -0.6048 -2.2165 -4.5094
H -1.5853 -1.5309 1.9148
C 1.0247 -0.1787 -0.3002
H -3.0112 -0.1687 7.4797
H 0.3528 2.4222 3.7648
H 2.4655 1.9023 -3.6065
N -2.1758 -0.3914 5.5920
C 0.8216 -1.5648 -0.9091

Structure: CC(=O)[C@H]1C[C@H](OC(=O)[C@@H]2Cc3nncnc3[C@H]2N)C[C@H]1CCO